## Computed tautomers (gas phase, 298.15 K, ±0.5 kcal/mol)

tautomer A: tautomer B, ΔH (A to B) (kcal/mol), ΔG (A to B) (kcal/mol)
- CC(=O)C=CCNC(C)=O: C=C(O)C=CCNC(C)=O, 10.3, 10.8
- CC(=O)C=CCNC(C)=O: C=C(O)C=CCNC(=C)O, 35.1, 36.5
- CC(=O)C=CCNC(C)=O: C=C(O)C=CCN=C(C)O, 23.1, 23.9
- CC(=O)C=CCNC(C)=O: C=C(O)NCC=CC(C)=O, 24.8, 25.8